Calculated conformers (gas phase, atoms numbered as in the SMILES, hydrogens last, ±0.004 eV)

OCC[C@]1(C(F)(F)F)CCC[C@H]2CCCC[C@H]21:

conformer	shape	relative energy (eV)
1	H18-O1-C2-C3 -175°; O1-C2-C3-C4 -171°; C2-C3-C4-C5 -58°; C3-C4-C5-F6 76°	0.000
2	H18-O1-C2-C3 64°; O1-C2-C3-C4 -177°; C2-C3-C4-C5 -59°; C3-C4-C5-F6 76°	0.026
3	H18-O1-C2-C3 180°; O1-C2-C3-C4 84°; C2-C3-C4-C5 78°; C3-C4-C5-F6 68°	0.044
4	H18-O1-C2-C3 -63°; O1-C2-C3-C4 -178°; C2-C3-C4-C5 84°; C3-C4-C5-F6 -170°	0.061
5	H18-O1-C2-C3 48°; O1-C2-C3-C4 60°; C2-C3-C4-C5 -91°; C3-C4-C5-F6 -167°	0.101

OCC[C@]1(C(F)(F)F)CCC[C@H]2CCCC[C@@H]21:

conformer	shape	relative energy (eV)
1	H18-O1-C2-C3 174°; O1-C2-C3-C4 174°; C2-C3-C4-C5 64°; C3-C4-C5-F6 -75°; C3 on C4 axial; C5 on C4 equatorial; C13 on C12 equatorial; C16 on C17 equatorial; C11 on C12 equatorial; C4 on C17 equatorial	0.000
2	H18-O1-C2-C3 -64°; O1-C2-C3-C4 179°; C2-C3-C4-C5 65°; C3-C4-C5-F6 45°; C3 on C4 axial; C5 on C4 equatorial; C13 on C12 equatorial; C16 on C17 equatorial; C11 on C12 equatorial; C4 on C17 equatorial	0.024
3	H18-O1-C2-C3 -68°; O1-C2-C3-C4 -172°; C2-C3-C4-C5 -37°; C3-C4-C5-F6 63°; C3 on C4 axial; C5 on C4 equatorial; C13 on C12 equatorial; C16 on C17 equatorial; C11 on C12 equatorial; C4 on C17 equatorial	0.098
4	H18-O1-C2-C3 60°; O1-C2-C3-C4 175°; C2-C3-C4-C5 174°; C3-C4-C5-F6 55°; C3 on C4 axial; C5 on C4 equatorial; C13 on C12 equatorial; C16 on C17 equatorial; C11 on C12 equatorial; C4 on C17 equatorial	0.137
5	H18-O1-C2-C3 -165°; O1-C2-C3-C4 86°; C2-C3-C4-C5 -40°; C3-C4-C5-F6 60°; C3 on C4 axial; C5 on C4 equatorial; C13 on C12 equatorial; C16 on C17 equatorial; C11 on C12 equatorial; C4 on C17 equatorial	0.187